**Reaction energies, calculated (isolated molecules, 298.15 K, machine-learned potential, ±4 kJ/mol)**

{"reaction": "C=CC(SC=CC1CC1)c1ccc(F)cc1 + O → C=CC(SC(O)CC1CC1)c1ccc(F)cc1", "type": "addition of water to the C=C bond", "delta_h_kj_per_mol": -43, "delta_g_kj_per_mol": 5}
{"reaction": "C=CC(SC=CC1CC1)c1ccc(F)cc1 + OO → C=CC(c1ccc(F)cc1)S(=O)C=CC1CC1 + O", "type": "oxidation of the sulfur atom with hydrogen peroxide", "delta_h_kj_per_mol": -206, "delta_g_kj_per_mol": -199}
{"reaction": "C=CC(SC=CC1CC1)c1ccc(F)cc1 + BrBr → Fc1ccc(C(SC=CC2CC2)C(Br)CBr)cc1", "type": "addition of bromine to the C=C bond", "delta_h_kj_per_mol": -117, "delta_g_kj_per_mol": -65}
{"reaction": "C=CC(SC=CC1CC1)c1ccc(F)cc1 + [H][H] → C=CC(SCCC1CC1)c1ccc(F)cc1", "type": "hydrogenation of the C=C bond", "delta_h_kj_per_mol": -113, "delta_g_kj_per_mol": -74}
{"reaction": "C=CC(SC=CC1CCC1)C(C)C + C=CC=C → C=CC(SC1CC=CCC1C1CCC1)C(C)C", "type": "Diels-Alder reaction with 1,3-butadiene", "delta_h_kj_per_mol": -164, "delta_g_kj_per_mol": -100}
{"reaction": "C=CC(SC=CC1CCC1)C(C)C + C=CC=C → CC(C)C(SC=CC1CCC1)C1CC=CCC1", "type": "Diels-Alder reaction with 1,3-butadiene", "delta_h_kj_per_mol": -156, "delta_g_kj_per_mol": -90}
{"reaction": "C=CC(SC=CC1CCC1)C(C)C + [H][H] → C=CC(SC=CCCCC)C(C)C", "type": "opening of the four-membered ring with hydrogen", "delta_h_kj_per_mol": -141, "delta_g_kj_per_mol": -110}
{"reaction": "C=CC(SC=CC1CCC1)C(C)C + Br → C=CC(SCC(Br)C1CCC1)C(C)C", "type": "addition of hydrogen bromide to the C=C bond", "delta_h_kj_per_mol": -66, "delta_g_kj_per_mol": -17}